## Isomers, calculated (isolated molecules, 298.15 K, ±0.2 kcal/mol)

### C6H10S

| isomer | ΔH relative to the lowest isomer listed (kcal/mol) |
| --- | --- |
| C=CCC/C=C\S | 0.0 |
| C=CCC/C=C/S | 0.3 |

### C9H15N5O3S

| isomer | ΔH relative to the lowest isomer listed (kcal/mol) |
| --- | --- |
| C[C@@H]1CO[C@@H](Nc2ncnc(S(=O)(=O)CN)n2)C1 | 0.0 |
| C[C@@H]1CO[C@H](Nc2ncnc(S(=O)(=O)CN)n2)C1 | 0.3 |